# Computed isomers (isolated molecules, 298.15 K)

## C6H10O (±0.3 kcal/mol)

| isomer | relative enthalpy (kcal/mol) |
| --- | --- |
| CCCC=C=CO | 24.5 |
| CCC=C=CCO | 24.3 |
| C=C(C)CC(=C)O | 4.2 |
| C=CC/C(O)=C/C | 6.7 |
| C=C(C)/C=C(/C)O | 0.0 |
| C=C=CCCOC | 34.9 |

## C11H12O3 (±0.2 kcal/mol)

| isomer | relative enthalpy (kcal/mol) |
| --- | --- |
| CC(=O)[C@H](O)/C=C/Oc1ccccc1 | 1.1 |
| CC(=O)[C@H](O)/C=C\Oc1ccccc1 | 0.0 |

## C16H22F2N2 (±0.3 kcal/mol)

| isomer | relative enthalpy (kcal/mol) |
| --- | --- |
| FC(F)(C[C@@]12CCCC[C@H]1CCCC2)c1cncnc1 | 5.3 |
| FC(F)(C[C@@]12CCCC[C@@H]1CCCC2)c1cncnc1 | 0.0 |

## C16H21BO4 (±0.3 kcal/mol)

| isomer | relative enthalpy (kcal/mol) |
| --- | --- |
| CCc1c(B(O)OC(C)=O)ccc2c1[C@H]1CCOCC[C@H]21 | 4.5 |
| CCc1c(B(O)OC(C)=O)ccc2c1[C@H]1CCOCC[C@@H]21 | 0.0 |

## C11H13ClO (±0.6 kcal/mol)

| isomer | relative enthalpy (kcal/mol) |
| --- | --- |
| OC[C@H]1CC[C@@H]1c1ccc(Cl)cc1 | 24.3 |
| Cc1ccc(/C=C/OCCCl)cc1 | 23.3 |
| CC(=O)CCCc1ccc(Cl)cc1 | 1.6 |
| Clc1cccc(OC2CCCC2)c1 | 10.5 |
| CC(=O)C[C@H](Cl)c1ccc(C)cc1 | 0.0 |

## C7H11F2NOS2 (±0.6 kcal/mol)

| isomer | relative enthalpy (kcal/mol) |
| --- | --- |
| CC(=O)N[C@]1(C(F)F)SCC[C@@H]1S | 4.9 |
| NC(=O)[C@H]1C[C@H](C(F)F)SC[C@H]1S | 0.0 |

## C13H16O3 (±0.3 kcal/mol)

| isomer | relative enthalpy (kcal/mol) |
| --- | --- |
| COCC(=O)/C=C\[C@H](O)Cc1ccccc1 | 0.3 |
| COCC(=O)/C=C/[C@H](O)Cc1ccccc1 | 0.0 |

## C14H18N4O5S (±0.3 kcal/mol)

| isomer | relative enthalpy (kcal/mol) |
| --- | --- |
| CC(=O)N[C@H](C)Oc1onnc1CS[C@H]1CCCc2ocnc2O1 | 4.5 |
| CC(=O)N[C@H](C)Oc1onnc1CS[C@@H]1CCCc2ocnc2O1 | 0.0 |